Heats of reaction (computed, isolated molecules, 298.15 K, ±3 kJ/mol)

{"reaction": "O=C(O)C(C(=O)O)c1cccs1 + ClCl ⇌ O=C(O)C(Cl)(C(=O)O)c1cccs1 + Cl", "reaction_enthalpy_kj_per_mol": -90, "gibbs_energy_of_reaction_kj_per_mol": -85}
{"reaction": "O=C(O)C(CCl)C(=O)O ⇌ O=C(O)CCCl + O=C=O", "reaction_enthalpy_kj_per_mol": -44, "gibbs_energy_of_reaction_kj_per_mol": -94}
{"reaction": "O=C(O)C(Cl)C(=O)O + CO ⇌ COC(=O)C(Cl)C(=O)O + O", "reaction_enthalpy_kj_per_mol": -27, "gibbs_energy_of_reaction_kj_per_mol": -22}
{"reaction": "O=C(O)C(OC(F)(F)F)C(=O)O + ClCl ⇌ O=C(O)C(Cl)(OC(F)(F)F)C(=O)O + Cl", "reaction_enthalpy_kj_per_mol": -88, "gibbs_energy_of_reaction_kj_per_mol": -86}
{"reaction": "O=C(O)C([SiH3])C(=O)O + CO ⇌ COC(=O)C([SiH3])C(=O)O + O", "reaction_enthalpy_kj_per_mol": -24, "gibbs_energy_of_reaction_kj_per_mol": -19}
{"reaction": "O=C(O)CC(C(=O)O)C(=O)O + CO ⇌ COC(=O)CC(C(=O)O)C(=O)O + O", "reaction_enthalpy_kj_per_mol": -27, "gibbs_energy_of_reaction_kj_per_mol": -17}
{"reaction": "C#CC1=CC(=O)C=CC1=O + [H][H] ⇌ C#CC1=CC(=O)C=CC1O", "reaction_enthalpy_kj_per_mol": -60, "gibbs_energy_of_reaction_kj_per_mol": -24}
{"reaction": "C#CCC1=CC(=O)C=CC1=O + Br ⇌ C#CCC1=CC(=O)C(Br)CC1=O", "reaction_enthalpy_kj_per_mol": -43, "gibbs_energy_of_reaction_kj_per_mol": 2}
{"reaction": "C=C(C)C1=CC(=O)C=CC1=O + [H][H] ⇌ C=C(C)C1=CC(=O)CCC1=O", "reaction_enthalpy_kj_per_mol": -105, "gibbs_energy_of_reaction_kj_per_mol": -69}
{"reaction": "C=CCC1=CC(=O)C=CC1=O + [H][H] ⇌ C=CCC1=CC(=O)C=CC1O", "reaction_enthalpy_kj_per_mol": -51, "gibbs_energy_of_reaction_kj_per_mol": -15}
{"reaction": "CC#CC1=CC(=O)C=CC1=O + O ⇌ CC#CC1C(=O)C=CC(=O)C1O", "reaction_enthalpy_kj_per_mol": -10, "gibbs_energy_of_reaction_kj_per_mol": 38}
{"reaction": "CC1=CC(=O)C=CC1=O + [H][H] ⇌ CC1=CC(O)C=CC1=O", "reaction_enthalpy_kj_per_mol": -49, "gibbs_energy_of_reaction_kj_per_mol": -13}